Isomers of C7H8F2O (computed, isolated molecules, 298.15 K, from a machine-learned potential, ±0.8 kJ/mol)

| isomer | relative enthalpy (kJ/mol) |
| --- | --- |
| O[C@@H]1C=C[C@@H](C(F)F)C=C1 | 0 |
| O[C@@H]1C=C[C@H](C(F)F)C=C1 | 1 |